**Reaction enthalpies from bond strengths (calculated, gas phase, 298.15 K, bond dissociation enthalpies in kJ/mol, ±3 kJ/mol)**

O=c1cc(-c2ccc(C(F)(F)F)cc2)cc[nH]1 + N (ammonia) → Nc1ccc(-c2cc[nH]c(=O)c2)cc1 + FC(F)F (fluoroform)
Broken: C-C in O=c1cc(-c2ccc(C(F)(F)F)cc2)cc[nH]1 462, N-H in N (ammonia) 449
Formed: C-N in Nc1ccc(-c2cc[nH]c(=O)c2)cc1 439, C-H in FC(F)F (fluoroform) 446
ΔH = 911 - 885 = 26 kJ/mol